Computed electron affinities of radicals (isolated molecules, 298.15 K, ±2 kJ/mol)

radical: anion, electron affinity (kJ/mol)
CCC1CCC(C[NH])CC1SC: CCC1CCC(C[NH-])CC1SC, 89.1
CN([CH]C(N)=O)N=O: CN([CH-]C(N)=O)N=O, 187.5
CC(=O)C1C[C](C#N)OC1=O: CC(=O)C1C[C-](C#N)OC1=O, 192.0
[CH2]C(=O)C1CC(C#N)OC1=O: [CH2-]C(=O)C1CC(C#N)OC1=O, 268.3
[CH2]C(=O)Oc1cc(OC)nc([N+](=O)[O-])n1: [CH2-]C(=O)Oc1cc(OC)nc([N+](=O)[O-])n1, 283.7
[C]#CCOC(C)=N: [C-]#CCOC(C)=N, 302.6
CC(=O)[C]1CC(C#N)OC1=O: CC(=O)[C-]1CC(C#N)OC1=O, 321.7
CN(CC([NH])=O)N=O: CN(CC([NH-])=O)N=O, 330.2
[C]#Cc1cnc(-c2ccccc2)cn1: [C-]#Cc1cnc(-c2ccccc2)cn1, 350.9